Computed addition of hydrogen cyanide to the carbonyl group with C#N by substituent (gas phase, 298.15 K, machine-learned potential, ±4 kJ/mol)

| substituent | molecule | product | reaction enthalpy (kJ/mol) |
| --- | --- | --- | --- |
| 4-(trifluoromethyl)phenyl | O=C(O)CC(=O)C(O)c1ccc(C(F)(F)F)cc1 | N#CC(O)(CC(=O)O)C(O)c1ccc(C(F)(F)F)cc1 | -50.4 |
| difluoromethyl | O=C(O)CC(=O)C(O)C(F)F | N#CC(O)(CC(=O)O)C(O)C(F)F | -43.3 |
| phenoxy | O=C(O)CC(=O)C(O)Oc1ccccc1 | N#CC(O)(CC(=O)O)C(O)Oc1ccccc1 | -58.0 |
| carboxymethyl | O=C(O)CC(=O)C(O)CC(=O)O | N#CC(O)(CC(=O)O)C(O)CC(=O)O | -40.4 |
| chloro | O=C(O)CC(=O)C(O)Cl | N#CC(O)(CC(=O)O)C(O)Cl | -40.2 |
| H | O=C(O)CC(=O)CO | N#CC(O)(CO)CC(=O)O | -56.3 |